Calculated conformers (gas phase, atoms numbered as in the SMILES, hydrogens last, machine-learned potential, ±0.1 kcal/mol):

c1nnoc1O[C@H]1[C@H]2C[C@@H]3CCCC[C@@H]3[C@H]21:

conformer: shape | energy above the lowest (kcal/mol)
1: O4-C5-O6-C7 -179°; C5-O6-C7-C8 -147°; C9 on C10 axial; C16 on C15 equatorial | 0.00
2: O4-C5-O6-C7 178°; C5-O6-C7-C8 77°; C9 on C10 axial; C16 on C15 equatorial | 0.10
3: O4-C5-O6-C7 -9°; C5-O6-C7-C8 -143°; C9 on C10 axial; C16 on C15 equatorial | 0.70
4: O4-C5-O6-C7 -178°; C5-O6-C7-C8 -149°; C9 on C10 equatorial; C16 on C15 axial | 0.94
5: O4-C5-O6-C7 178°; C5-O6-C7-C8 79°; C9 on C10 equatorial; C16 on C15 axial | 1.21

C#Cc1ccncc1C(=O)O:

1: C7-C8-C9-O10 -168°; C8-C9-O11-H16 -179° | 0.00
2: C7-C8-C9-O10 11°; C8-C9-O11-H16 180° | 0.50
3: C7-C8-C9-O10 0°; C8-C9-O11-H16 0° | 1.97

COC(=O)C[C@H](O)[C@H](O)CC(=O)O:

1: C1-O2-C3-O4 4°; O2-C3-C5-C6 129°; C3-C5-C6-O7 58°; C5-C6-O7-H20 -44°; C5-C6-C8-O9 55°; hydrogen bond O7-H···O4 1.99 Å; hydrogen bond O9-H···O12 2.12 Å | 0.00
2: C1-O2-C3-O4 1°; O2-C3-C5-C6 -166°; C3-C5-C6-O7 -64°; C5-C6-O7-H20 64°; C5-C6-C8-O9 -177°; hydrogen bond O7-H···O4 2.09 Å; hydrogen bond O9-H···O7 2.23 Å | 0.08
3: C1-O2-C3-O4 2°; O2-C3-C5-C6 -160°; C3-C5-C6-O7 -64°; C5-C6-O7-H20 58°; C5-C6-C8-O9 178°; hydrogen bond O7-H···O4 2.03 Å | 0.28
4: C1-O2-C3-O4 0°; O2-C3-C5-C6 -139°; C3-C5-C6-O7 60°; C5-C6-O7-H20 -108°; C5-C6-C8-O9 84°; hydrogen bond O7-H···O9 2.07 Å; hydrogen bond O9-H···O4 1.83 Å | 0.94
5: C1-O2-C3-O4 -3°; O2-C3-C5-C6 -135°; C3-C5-C6-O7 -162°; C5-C6-O7-H20 70°; C5-C6-C8-O9 -53°; hydrogen bond O9-H···O12 2.08 Å | 1.22

C=Cc1cc(Cc2ccccc2)n[nH]1:

1: C1-C2-C3-C4 -179°; C4-C5-C6-C7 -65°; C5-C6-C7-C8 -57° | 0.00
2: C1-C2-C3-C4 -174°; C4-C5-C6-C7 -55°; C5-C6-C7-C8 -61° | 0.02
3: C1-C2-C3-C4 -1°; C4-C5-C6-C7 -64°; C5-C6-C7-C8 -58° | 0.20
4: C1-C2-C3-C4 1°; C4-C5-C6-C7 58°; C5-C6-C7-C8 71° | 0.26
5: C1-C2-C3-C4 0°; C4-C5-C6-C7 74°; C5-C6-C7-C8 -111° | 0.29

NC[C@H](CBr)B(O)O:

1: H9-N1-C2-C3 -172°; N1-C2-C3-C4 -177°; C2-C3-C4-Br5 64°; C2-C3-B6-O7 149°; C3-B6-O7-H16 179°; hydrogen bond O8-H···N1 1.87 Å | 0.00
2: H9-N1-C2-C3 168°; N1-C2-C3-C4 61°; C2-C3-C4-Br5 55°; C2-C3-B6-O7 32°; C3-B6-O7-H16 0°; hydrogen bond O7-H···N1 1.90 Å | 0.32
3: H9-N1-C2-C3 164°; N1-C2-C3-C4 62°; C2-C3-C4-Br5 59°; C2-C3-B6-O7 131°; C3-B6-O7-H16 -179° | 7.58
4: H9-N1-C2-C3 -62°; N1-C2-C3-C4 -169°; C2-C3-C4-Br5 -70°; C2-C3-B6-O7 180°; C3-B6-O7-H16 -178° | 8.83
5: H9-N1-C2-C3 -72°; N1-C2-C3-C4 51°; C2-C3-C4-Br5 57°; C2-C3-B6-O7 -97°; C3-B6-O7-H16 175° | 9.31

CC(C)(C)[C@H]1CC[C@@H](c2ccccc2)C1=O:

1: C1-C2-C5-C6 49°; C7-C8-C9-C10 -180° | 0.00
2: C1-C2-C5-C6 168°; C7-C8-C9-C10 -86° | 1.47
3: C1-C2-C5-C6 62°; C7-C8-C9-C10 6° | 1.96
4: C1-C2-C5-C6 -177°; C7-C8-C9-C10 -94° | 2.09